Computed conformers (gas phase, atoms numbered as in the SMILES, hydrogens last, ±0.004 eV)

**CNCCOc1cc(C#N)nc(CN)n1**

{"conformer": "1", "shape": "C1-N2-C3-C4 86°; N2-C3-C4-O5 -175°; C3-C4-O5-C6 83°; C4-O5-C6-C7 -179°; N11-C12-C13-N14 -4°", "delta_e_ev": 0.000}
{"conformer": "2", "shape": "C1-N2-C3-C4 172°; N2-C3-C4-O5 171°; C3-C4-O5-C6 82°; C4-O5-C6-C7 178°; N11-C12-C13-N14 -5°", "delta_e_ev": 0.014}
{"conformer": "3", "shape": "C1-N2-C3-C4 179°; N2-C3-C4-O5 -71°; C3-C4-O5-C6 174°; C4-O5-C6-C7 -180°; N11-C12-C13-N14 1°", "delta_e_ev": 0.016}
{"conformer": "4", "shape": "C1-N2-C3-C4 174°; N2-C3-C4-O5 179°; C3-C4-O5-C6 -82°; C4-O5-C6-C7 180°; N11-C12-C13-N14 77°", "delta_e_ev": 0.031}
{"conformer": "5", "shape": "C1-N2-C3-C4 87°; N2-C3-C4-O5 -73°; C3-C4-O5-C6 180°; C4-O5-C6-C7 180°; N11-C12-C13-N14 128°", "delta_e_ev": 0.035}

**FC(F)c1cc(O[C@@H]2CCC[C@@H]3CSC[C@@H]32)cc2nncnc12**

{"conformer": "1", "shape": "F1-C2-C4-C5 22°; C5-C6-O7-C8 -178°; C6-O7-C8-C9 -159°; O7 on C8 equatorial; C13 on C12 equatorial; C15 on C16 axial", "delta_e_ev": 0.000}
{"conformer": "2", "shape": "F1-C2-C4-C5 98°; C5-C6-O7-C8 -179°; C6-O7-C8-C9 -159°; O7 on C8 equatorial; C13 on C12 equatorial; C15 on C16 axial", "delta_e_ev": 0.001}
{"conformer": "3", "shape": "F1-C2-C4-C5 96°; C5-C6-O7-C8 180°; C6-O7-C8-C9 -80°; O7 on C8 equatorial; C13 on C12 equatorial; C15 on C16 axial", "delta_e_ev": 0.008}
{"conformer": "4", "shape": "F1-C2-C4-C5 94°; C5-C6-O7-C8 21°; C6-O7-C8-C9 -171°; O7 on C8 equatorial; C13 on C12 equatorial; C15 on C16 axial", "delta_e_ev": 0.078}
{"conformer": "5", "shape": "F1-C2-C4-C5 91°; C5-C6-O7-C8 12°; C6-O7-C8-C9 -166°; O7 on C8 equatorial; C13 on C12 equatorial; C15 on C16 axial", "delta_e_ev": 0.078}

**FC(F)c1cc(O[C@@H]2CCC[C@@H]3CSC[C@H]32)cc2nncnc12**

{"conformer": "1", "shape": "F1-C2-C4-C5 21°; C5-C6-O7-C8 -179°; C6-O7-C8-C9 -77°", "delta_e_ev": 0.000}
{"conformer": "2", "shape": "F1-C2-C4-C5 -96°; C5-C6-O7-C8 178°; C6-O7-C8-C9 -76°", "delta_e_ev": 0.002}
{"conformer": "3", "shape": "F1-C2-C4-C5 -96°; C5-C6-O7-C8 -177°; C6-O7-C8-C9 -153°", "delta_e_ev": 0.072}

**FC(F)c1cc(O[C@@H]2CCC[C@H]3CSC[C@H]32)cc2nncnc12**

{"conformer": "1", "shape": "F1-C2-C4-C5 -94°; C5-C6-O7-C8 177°; C6-O7-C8-C9 -77°; O7 on C8 axial; C13 on C12 equatorial; C15 on C16 axial", "delta_e_ev": 0.000}
{"conformer": "2", "shape": "F1-C2-C4-C5 94°; C5-C6-O7-C8 177°; C6-O7-C8-C9 -77°; O7 on C8 axial; C13 on C12 equatorial; C15 on C16 axial", "delta_e_ev": 0.001}
{"conformer": "3", "shape": "F1-C2-C4-C5 -94°; C5-C6-O7-C8 10°; C6-O7-C8-C9 -167°; O7 on C8 axial; C13 on C12 equatorial; C15 on C16 axial", "delta_e_ev": 0.077}
{"conformer": "4", "shape": "F1-C2-C4-C5 92°; C5-C6-O7-C8 14°; C6-O7-C8-C9 -168°; O7 on C8 axial; C13 on C12 equatorial; C15 on C16 axial", "delta_e_ev": 0.078}
{"conformer": "5", "shape": "F1-C2-C4-C5 121°; C5-C6-O7-C8 -178°; C6-O7-C8-C9 -160°; O7 on C8 axial; C13 on C12 equatorial; C15 on C16 axial", "delta_e_ev": 0.114}

**CC(=O)OCC(=O)OC(=O)Cc1cccs1**

{"conformer": "1", "shape": "C1-C2-O4-C5 178°; C2-O4-C5-C6 -155°; O4-C5-C6-O7 -149°; C5-C6-O8-C9 47°; C6-O8-C9-O10 12°", "delta_e_ev": 0.000}
{"conformer": "2", "shape": "C1-C2-O4-C5 177°; C2-O4-C5-C6 -69°; O4-C5-C6-O7 -20°; C5-C6-O8-C9 30°; C6-O8-C9-O10 19°", "delta_e_ev": 0.018}
{"conformer": "3", "shape": "C1-C2-O4-C5 -177°; C2-O4-C5-C6 65°; O4-C5-C6-O7 19°; C5-C6-O8-C9 174°; C6-O8-C9-O10 119°", "delta_e_ev": 0.030}
{"conformer": "4", "shape": "C1-C2-O4-C5 -176°; C2-O4-C5-C6 66°; O4-C5-C6-O7 18°; C5-C6-O8-C9 168°; C6-O8-C9-O10 139°", "delta_e_ev": 0.037}
{"conformer": "5", "shape": "C1-C2-O4-C5 -177°; C2-O4-C5-C6 67°; O4-C5-C6-O7 21°; C5-C6-O8-C9 -32°; C6-O8-C9-O10 -11°", "delta_e_ev": 0.038}

**CC(C)COC(=O)c1cccc([N+](=O)[O-])c1**

{"conformer": "1", "shape": "C1-C2-C4-O5 -62°; C2-C4-O5-C6 179°; C4-O5-C6-O7 0°; O5-C6-C8-C9 -179°; C11-C12-N13-O14 -179°", "delta_e_ev": 0.000}
{"conformer": "2", "shape": "C1-C2-C4-O5 -58°; C2-C4-O5-C6 -84°; C4-O5-C6-O7 -2°; O5-C6-C8-C9 178°; C11-C12-N13-O14 1°", "delta_e_ev": 0.002}
{"conformer": "3", "shape": "C1-C2-C4-O5 63°; C2-C4-O5-C6 179°; C4-O5-C6-O7 0°; O5-C6-C8-C9 179°; C11-C12-N13-O14 178°", "delta_e_ev": 0.010}
{"conformer": "4", "shape": "C1-C2-C4-O5 -179°; C2-C4-O5-C6 84°; C4-O5-C6-O7 2°; O5-C6-C8-C9 3°; C11-C12-N13-O14 180°", "delta_e_ev": 0.018}
{"conformer": "5", "shape": "C1-C2-C4-O5 -62°; C2-C4-O5-C6 179°; C4-O5-C6-O7 0°; O5-C6-C8-C9 0°; C11-C12-N13-O14 1°", "delta_e_ev": 0.021}